# Heats of reaction, computed (gas phase, 298.15 K, ±3 kJ/mol)

reaction: type | heat of reaction (kJ/mol) | Gibbs energy of reaction (kJ/mol) | log10 K
CS(=O)(=O)C(N)C(=O)NCS + C (methane) ⇌ CC(N)S(C)(=O)=O + O=CNCS: exchange of groups with methane | 36 | 23 | -4.1
CS(=O)(=O)C(N)C(=O)NCS + O (water) ⇌ CS(=O)(=O)C(N)C(=O)O + NCS: hydrolysis of the C(=O)-N bond | 42 | 35 | -6.1
CS(=O)(=O)C(N)C(=O)NCS + C (methane) ⇌ CC(=O)NCS + CS(=O)(=O)CN: exchange of groups with methane | 24 | 8 | -1.4
CS(=O)(=O)C(N)C(=O)NCS + ClCl (chlorine) ⇌ CS(=O)(=O)C(N)(Cl)C(=O)NCS + Cl (hydrogen chloride): chlorination of a saturated carbon | -106 | -104 | 18.1
CS(=O)(=O)C(N)C(=O)NCS + ClCl (chlorine) ⇌ CS(=O)(=O)C(N)C(=O)NC(S)Cl + Cl (hydrogen chloride): chlorination of a saturated carbon | -106 | -104 | 18.2
C=CC(OC=CCC(C)=O)C(=C)C + NO (hydroxylamine) ⇌ C=CC(OC=CCC(C)=NO)C(=C)C + O (water): oxime formation | -35 | -25 | 4.4
C=CC(OC=CCC(C)=O)C(=C)C + O (water) ⇌ C=C(C)C(CCO)OC=CCC(C)=O: addition of water to the C=C bond | -40 | 10 | -1.8
C=CC(OC=CCC(C)=O)C(=C)C + Cl (hydrogen chloride) ⇌ C=CC(OC=CCC(C)=O)C(C)CCl: addition of hydrogen chloride to the C=C bond | -51 | -7 | 1.2
C=CC(OC=CCC(C)=O)C(=C)C + [H][H] (hydrogen) ⇌ C=CC(OC=CCC(C)=O)C(C)C: hydrogenation of the C=C bond | -116 | -79 | 13.8
C=CC(OC=CCC(C)=O)C(=C)C + ClCl (chlorine) ⇌ C=CC(OC=CCC(C)=O)C(=C)CCl + Cl (hydrogen chloride): chlorination of a saturated carbon | -108 | -103 | 18.0
C=CC(OC=CCC(C)=O)C(=C)C + O (water) ⇌ C=CC(OC=CCC(C)(O)O)C(=C)C: hydration of the carbonyl group | -26 | 27 | -4.7
C=CC(OC=CCC(C)=O)C(=C)C + CN (methylamine) ⇌ C=CC(OC=CCC(C)=NC)C(=C)C + O (water): imine formation with methylamine | 7 | 13 | -2.3
C=CC(OC=CCC(C)=O)C(=C)C + Cl (hydrogen chloride) ⇌ C=C(C)C(CCCl)OC=CCC(C)=O: addition of hydrogen chloride to the C=C bond | -65 | -21 | 3.7
COCC=CC(=O)CNC(C)=O + C (methane) ⇌ CC (ethane) + COCC=CC(=O)CNC=O: exchange of groups with methane | 37 | 36 | -6.2
COCC=CC(=O)CNC(C)=O + NO (hydroxylamine) ⇌ COCC=CC(CNC(C)=O)=NO + O (water): oxime formation | -42 | -33 | 5.7
COCC=CC(=O)CNC(C)=O + Cl (hydrogen chloride) ⇌ COCC(Cl)CC(=O)CNC(C)=O: addition of hydrogen chloride to the C=C bond | -58 | -10 | 1.8
COCC=CC(=O)CNC(C)=O + O (water) ⇌ COCC(O)CC(=O)CNC(C)=O: addition of water to the C=C bond | -50 | 4 | -0.7
COCC=CC(=O)CNC(C)=O + ClCl (chlorine) ⇌ CC(=O)NCC(=O)C=CCOCCl + Cl (hydrogen chloride): chlorination of a saturated carbon | -128 | -123 | 21.6
COCC=CC(=O)CNC(C)=O + O (water) ⇌ COCCC(O)C(=O)CNC(C)=O: addition of water to the C=C bond | -32 | 19 | -3.3
COCC=CC(=O)CNC(C)=O + C#N (hydrogen cyanide) ⇌ COCC=CC(O)(C#N)CNC(C)=O: addition of hydrogen cyanide to the carbonyl group | -38 | 14 | -2.4
COCC=CC(=O)CNC(C)=O + C (methane) ⇌ C=CC(=O)CNC(C)=O + CCOC: exchange of groups with methane | 22 | 13 | -2.3
CC(=O)ON1CCC(N)CC1 + ClCl (chlorine) ⇌ NC1CCN(OC(=O)CCl)CC1 + Cl (hydrogen chloride): chlorination of a saturated carbon | -99 | -93 | 16.3
CC(=O)ON1CCC(N)CC1 + ClCl (chlorine) ⇌ CC(=O)ON1CCC(N)C(Cl)C1 + Cl (hydrogen chloride): chlorination of a saturated carbon | -132 | -129 | 22.6
CC(=O)ON1CCC(N)CC1 + C (methane) ⇌ CC (ethane) + NC1CCN(OC=O)CC1: exchange of groups with methane | 35 | 34 | -5.9